Conformers, calculated (isolated molecules, atoms numbered as in the SMILES, hydrogens last, ±0.4 kJ/mol):

**C=C(C#CC)/C=C\N(C)C**

| conformer | shape | ΔE (kJ/mol) |
| --- | --- | --- |
| 1 | C1-C2-C6-C7 25°; C6-C7-N8-C9 -177° | 0.00 |
| 2 | C1-C2-C6-C7 -50°; C6-C7-N8-C9 -7° | 0.51 |
| 3 | C1-C2-C6-C7 41°; C6-C7-N8-C9 31° | 1.12 |
| 4 | C1-C2-C6-C7 43°; C6-C7-N8-C9 168° | 1.21 |
| 5 | C1-C2-C6-C7 -39°; C6-C7-N8-C9 -31° | 1.23 |

**C=C(C#CC)/C=C/NC(C)=O**

| conformer | shape | ΔE (kJ/mol) |
| --- | --- | --- |
| 1 | C1-C2-C6-C7 180°; C6-C7-N8-C9 180°; C7-N8-C9-C10 -178° | 0.00 |
| 2 | C1-C2-C6-C7 -180°; C6-C7-N8-C9 -180°; C7-N8-C9-C10 0° | 3.20 |
| 3 | C1-C2-C6-C7 -180°; C6-C7-N8-C9 180°; C7-N8-C9-C10 0° | 3.22 |
| 4 | C1-C2-C6-C7 180°; C6-C7-N8-C9 -2°; C7-N8-C9-C10 -177° | 6.61 |
| 5 | C1-C2-C6-C7 -32°; C6-C7-N8-C9 178°; C7-N8-C9-C10 179° | 13.78 |

**C=C(C#CC)/C=C\OC(C)=O**

| conformer | shape | ΔE (kJ/mol) |
| --- | --- | --- |
| 1 | C1-C2-C6-C7 -180°; C6-C7-O8-C9 -179°; C7-O8-C9-C10 180° | 0.00 |
| 2 | C1-C2-C6-C7 -6°; C6-C7-O8-C9 -176°; C7-O8-C9-C10 -179° | 2.32 |
| 3 | C1-C2-C6-C7 -176°; C6-C7-O8-C9 76°; C7-O8-C9-C10 7° | 18.79 |
| 4 | C1-C2-C6-C7 -32°; C6-C7-O8-C9 -72°; C7-O8-C9-C10 -11° | 29.08 |

**C=C(C#CC)/C=C\P(C)C**

| conformer | shape | ΔE (kJ/mol) |
| --- | --- | --- |
| 1 | C1-C2-C6-C7 -173°; C6-C7-P8-C9 74° | 0.00 |
| 2 | C1-C2-C6-C7 42°; C6-C7-P8-C9 -110° | 8.62 |
| 3 | C1-C2-C6-C7 43°; C6-C7-P8-C9 -111° | 8.64 |
| 4 | C1-C2-C6-C7 -40°; C6-C7-P8-C9 -57° | 8.86 |

**C=C(C#CC)/C=C/S**

| conformer | shape | ΔE (kJ/mol) |
| --- | --- | --- |
| 1 | C1-C2-C6-C7 -180°; C6-C7-S8-H16 0° | 0.00 |
| 2 | C1-C2-C6-C7 -180°; C6-C7-S8-H16 0° | 0.02 |
| 3 | C1-C2-C6-C7 180°; C6-C7-S8-H16 -178° | 1.08 |
| 4 | C1-C2-C6-C7 -180°; C6-C7-S8-H16 178° | 1.09 |
| 5 | C1-C2-C6-C7 -35°; C6-C7-S8-H16 -3° | 14.31 |

**C=C(C#CC)/C=C\S**

| conformer | shape | ΔE (kJ/mol) |
| --- | --- | --- |
| 1 | C1-C2-C6-C7 -177°; C6-C7-S8-H16 179° | 0.00 |
| 2 | C1-C2-C6-C7 -180°; C6-C7-S8-H16 -1° | 1.38 |
| 3 | C1-C2-C6-C7 -34°; C6-C7-S8-H16 -165° | 6.11 |
| 4 | C1-C2-C6-C7 -49°; C6-C7-S8-H16 -4° | 7.45 |